Bond dissociation enthalpies (calculated, isolated molecules, 298.15 K, some bonds left out, from a machine-learned potential, ±0.02 eV)

**CN(C)COC(=O)C(O)C1CC1**

bond: radicals formed | bond dissociation enthalpy (eV)
- C-H: CN(C)COC(=O)[C](O)C1CC1 + hydrogen atom, [H] | 3.526
- C-N: methyl radical, [CH3] + C[N]COC(=O)C(O)C1CC1 | 3.587
- C-N: C[N]C + [CH2]OC(=O)C(O)C1CC1 | 3.699
- C-C: CN(C)COC(=O)[CH]O + [CH]1CC1 | 3.744
- C-O: CN(C)COC(=O)[CH]C1CC1 + hydroxyl radical, [OH] | 3.815
- C-C: CN(C)CO[C]=O + O[CH]C1CC1 | 3.834
- C-H: [CH2]N(C)COC(=O)C(O)C1CC1 + hydrogen atom, [H] | 4.117
- C-H: CN(C)[CH]OC(=O)C(O)C1CC1 + hydrogen atom, [H] | 4.215
- C-O: CN(C)C[O] + O=[C]C(O)C1CC1 | 4.461
- C-H: CN(C)COC(=O)C(O)[C]1CC1 + hydrogen atom, [H] | 4.702
- C-H: CN(C)COC(=O)C(O)C1[CH]C1 + hydrogen atom, [H] | 4.728
- O-H: CN(C)COC(=O)C([O])C1CC1 + hydrogen atom, [H] | 4.824

**CC(=O)c1cccc(C(=O)NCCl)c1**

- C-Cl: [CH2]NC(=O)c1cccc(C(C)=O)c1 + chlorine atom, [Cl] | 3.351
- C-C: methyl radical, [CH3] + O=[C]c1cccc(C(=O)NCCl)c1 | 3.722
- C-N: CC(=O)c1cccc(C([NH])=O)c1 + [CH2]Cl | 4.044
- C-H: CC(=O)c1cccc(C(=O)N[CH]Cl)c1 + hydrogen atom, [H] | 4.102
- C-N: CC(=O)c1cccc([C]=O)c1 + [NH]CCl | 4.159
- C-H: [CH2]C(=O)c1cccc(C(=O)NCCl)c1 + hydrogen atom, [H] | 4.190
- C-C: acetyl radical, C[C]=O + O=C(NCCl)c1c[c]ccc1 | 4.261
- C-C: CC(=O)c1c[c]ccc1 + O=[C]NCCl | 4.441
- N-H: CC(=O)c1cccc(C(=O)[N]CCl)c1 + hydrogen atom, [H] | 4.721
- C-H: CC(=O)c1[c]c(C(=O)NCCl)ccc1 + hydrogen atom, [H] | 4.791
- C-H: CC(=O)c1cc[c]c(C(=O)NCCl)c1 + hydrogen atom, [H] | 4.812
- C-H: CC(=O)c1[c]ccc(C(=O)NCCl)c1 + hydrogen atom, [H] | 4.865
- C-H: CC(=O)c1c[c]cc(C(=O)NCCl)c1 + hydrogen atom, [H] | 4.908

**CS(=O)(=O)c1c(O)cc2c(c1F)C(O)SCC2O**

- C-S: methyl radical, [CH3] + O=[S](=O)c1c(O)cc2c(c1F)C(O)SCC2O | 3.226
- C-O: CS(=O)(=O)c1c(O)cc2c(c1F)[CH]SCC2O + hydroxyl radical, [OH] | 3.354
- C-H: CS(=O)(=O)c1c(O)cc2c(c1F)C(O)SC[C]2O + hydrogen atom, [H] | 3.564
- C-O: CS(=O)(=O)c1c(O)cc2c(c1F)C(O)SC[CH]2 + hydroxyl radical, [OH] | 3.598
- C-H: CS(=O)(=O)c1c(O)cc2c(c1F)[C](O)SCC2O + hydrogen atom, [H] | 3.751
- C-S: C[S](=O)=O + Oc1[c]c(F)c2c(c1)C(O)CSC2O | 3.787
- C-H: CS(=O)(=O)c1c(O)cc2c(c1F)C(O)S[CH]C2O + hydrogen atom, [H] | 3.952
- O-H: CS(=O)(=O)c1c([O])cc2c(c1F)C(O)SCC2O + hydrogen atom, [H] | 4.260
- O-H: CS(=O)(=O)c1c(O)cc2c(c1F)C([O])SCC2O + hydrogen atom, [H] | 4.401
- C-H: [CH2]S(=O)(=O)c1c(O)cc2c(c1F)C(O)SCC2O + hydrogen atom, [H] | 4.527
- O-H: CS(=O)(=O)c1c(O)cc2c(c1F)C(O)SCC2[O] + hydrogen atom, [H] | 4.671
- C-H: CS(=O)(=O)c1c(O)[c]c2c(c1F)C(O)SCC2O + hydrogen atom, [H] | 5.034
- C-O: CS(=O)(=O)c1[c]cc2c(c1F)C(O)SCC2O + hydroxyl radical, [OH] | 5.124
- C-F: CS(=O)(=O)c1[c]c2c(cc1O)C(O)CSC2O + fluorine atom, [F] | 5.374

**CCCNc1cccc(C(C)C)c1**

- C-N: [CH2]CC + CC(C)c1cccc([NH])c1 | 3.158
- C-C: C[CH]c1cccc(NCCC)c1 + methyl radical, [CH3] | 3.342
- C-C: ethyl radical, [CH2]C + [CH2]Nc1cccc(C(C)C)c1 | 3.473
- C-H: CCCNc1cccc([C](C)C)c1 + hydrogen atom, [H] | 3.791
- N-H: CCC[N]c1cccc(C(C)C)c1 + hydrogen atom, [H] | 3.811
- C-C: methyl radical, [CH3] + [CH2]CNc1cccc(C(C)C)c1 | 3.894
- C-H: CC[CH]Nc1cccc(C(C)C)c1 + hydrogen atom, [H] | 3.942
- C-H: C[CH]CNc1cccc(C(C)C)c1 + hydrogen atom, [H] | 4.290
- C-N: CCC[NH] + CC(C)c1c[c]ccc1 | 4.335
- C-C: CCCNc1c[c]ccc1 + isopropyl radical, C[CH]C | 4.349
- C-H: [CH2]CCNc1cccc(C(C)C)c1 + hydrogen atom, [H] | 4.371
- C-H: [CH2]C(C)c1cccc(NCCC)c1 + hydrogen atom, [H] | 4.403
- C-H: CCCNc1c[c]cc(C(C)C)c1 + hydrogen atom, [H] | 4.858
- C-H: CCCNc1[c]c(C(C)C)ccc1 + hydrogen atom, [H] | 4.870
- C-H: CCCNc1[c]ccc(C(C)C)c1 + hydrogen atom, [H] | 4.888
- C-H: CCCNc1cc[c]c(C(C)C)c1 + hydrogen atom, [H] | 4.899

**c1csc(C2CS2)c1**

- C-H: c1csc([C]2CS2)c1 + hydrogen atom, [H] | 3.934
- C-H: [CH]1SC1c1cccs1 + hydrogen atom, [H] | 4.332
- C-C: [c]1cccs1 + [CH]1CS1 | 4.757
- C-H: [c]1csc(C2CS2)c1 + hydrogen atom, [H] | 5.002
- C-H: [c]1ccsc1C1CS1 + hydrogen atom, [H] | 5.019
- C-H: [c]1ccc(C2CS2)s1 + hydrogen atom, [H] | 5.094

**COC(=O)c1nncs1**

- C-O: methyl radical, [CH3] + [O]C(=O)c1nncs1 | 3.917
- C-H: [CH2]OC(=O)c1nncs1 + hydrogen atom, [H] | 4.325
- C-O: methoxy radical, C[O] + O=[C]c1nncs1 | 4.355
- C-C: CO[C]=O + [c]1nncs1 | 4.540
- C-H: COC(=O)c1nn[c]s1 + hydrogen atom, [H] | 4.952

**CCCc1ccns1**

- C-C: ethyl radical, [CH2]C + [CH2]c1ccns1 | 3.307
- C-H: CC[CH]c1ccns1 + hydrogen atom, [H] | 3.770
- C-C: methyl radical, [CH3] + [CH2]Cc1ccns1 | 3.912
- C-H: C[CH]Cc1ccns1 + hydrogen atom, [H] | 4.301
- C-H: [CH2]CCc1ccns1 + hydrogen atom, [H] | 4.408
- C-C: [CH2]CC + [c]1ccns1 | 4.673
- C-H: CCCc1c[c]ns1 + hydrogen atom, [H] | 4.784
- C-H: CCCc1[c]cns1 + hydrogen atom, [H] | 5.039

**CC(C)CN(C)C(=O)CC#N**

- C-C: CC(C)CN(C)[C]=O + [CH2]C#N | 3.336
- C-C: isopropyl radical, C[CH]C + [CH2]N(C)C(=O)CC#N | 3.560
- C-C: methyl radical, [CH3] + C[CH]CN(C)C(=O)CC#N | 3.849
- C-N: CC(C)C[N]C(=O)CC#N + methyl radical, [CH3] | 3.900
- C-N: [CH2]C(C)C + C[N]C(=O)CC#N | 3.982
- C-H: CC(C)CN(C)C(=O)[CH]C#N + hydrogen atom, [H] | 3.996
- C-H: [CH2]N(CC(C)C)C(=O)CC#N + hydrogen atom, [H] | 4.051
- C-N: C[N]CC(C)C + N#CC[C]=O | 4.067
- C-H: CC(C)[CH]N(C)C(=O)CC#N + hydrogen atom, [H] | 4.087
- C-H: C[C](C)CN(C)C(=O)CC#N + hydrogen atom, [H] | 4.206
- C-H: [CH2]C(C)CN(C)C(=O)CC#N + hydrogen atom, [H] | 4.434
- C-C: [CH2]C(=O)N(C)CC(C)C + [C]#N | 5.028